# Bonds broken and formed, calculated (gas phase, 298.15 K, bond dissociation enthalpies in kJ/mol, machine-learned potential, ±3 kJ/mol)

COC(Cc1ccccc1)(OC)C1CO1 + chloromethane, CCl -> methyloxirane, CC1CO1 + COC(Cl)(Cc1ccccc1)OC: ΔH -22.4 kJ/mol
  broken: C-C in COC(Cc1ccccc1)(OC)C1CO1 389.5, C-Cl in chloromethane, CCl 349.7
  formed: C-C in methyloxirane, CC1CO1 404.7, C-Cl in COC(Cl)(Cc1ccccc1)OC 356.9

COC(Cc1ccco1)(OC)OC(C)=O + water, O -> methanol, CO + COC(Cc1ccco1)(OC)OC=O: ΔH 90.9 kJ/mol
  broken: C-C in COC(Cc1ccco1)(OC)OC(C)=O 386.9, O-H in water, O 496.4
  formed: C-O in methanol, CO 384.1, C-H in COC(Cc1ccco1)(OC)OC=O 408.3